Reaction energies, calculated (isolated molecules, 298.15 K, ±2 to 5 kJ/mol):

reaction: reaction enthalpy (kJ/mol)
- N#CNS(=O)(=O)C1CC1 + water (O) ⇌ NC(=O)NS(=O)(=O)C1CC1: -151
- N#CNS(=O)(=O)C1CC1 + hydrogen ([H][H]) ⇌ CCCS(=O)(=O)NC#N: -150
- N#CNS(=O)(=O)C1CC1 + chlorine (ClCl) ⇌ N#CNS(=O)(=O)C1(Cl)CC1 + hydrogen chloride (Cl): -103
- N#CNS(=O)(=O)C1CC1 + hydrogen ([H][H]) ⇌ CC(C)S(=O)(=O)NC#N: -160
- N#CNc1cc(OC(=O)c2ccccc2)ccc1B(O)O + water (O) ⇌ N#CNc1cc(O)ccc1B(O)O + benzoic acid (O=C(O)c1ccccc1): -12
- N#CNc1cc(OC(=O)c2ccccc2)ccc1B(O)O + chlorine (ClCl) ⇌ N#CNc1cc(OC(=O)c2ccccc2Cl)ccc1B(O)O + hydrogen chloride (Cl): -99
- N#CNc1cc(OC(=O)c2ccccc2)ccc1B(O)O + nitric acid (O[N+](=O)[O-]) ⇌ N#CNc1cc(OC(=O)c2ccccc2)cc([N+](=O)[O-])c1B(O)O + water (O): -116
- N#CNc1cc(OC(=O)c2ccccc2)ccc1B(O)O + chlorine (ClCl) ⇌ N#CNc1cc(OC(=O)c2cccc(Cl)c2)ccc1B(O)O + hydrogen chloride (Cl): -120
- N#CNc1cc(OC(=O)c2ccccc2)ccc1B(O)O + nitric acid (O[N+](=O)[O-]) ⇌ N#CNc1cc(OC(=O)c2ccccc2[N+](=O)[O-])ccc1B(O)O + water (O): -100
- N#CNc1cc(OC(=O)c2ccccc2)ccc1B(O)O + methane (C) ⇌ toluene (Cc1ccccc1) + N#CNc1cc(OC=O)ccc1B(O)O: 38
- N#CNc1cc(OC(=O)c2ccccc2)ccc1B(O)O + water (O) ⇌ NC(=O)Nc1cc(OC(=O)c2ccccc2)ccc1B(O)O: -119
- N#CNc1nc[nH]n1 + chlorine (ClCl) ⇌ N#CNc1n[nH]c(Cl)n1 + hydrogen chloride (Cl): -107
- N#CNc1nc[nH]n1 + nitric acid (O[N+](=O)[O-]) ⇌ N#CNc1n[nH]c([N+](=O)[O-])n1 + water (O): -86
- N#CNc1nc[nH]n1 + water (O) ⇌ NC(=O)Nc1nc[nH]n1: -151
- N#COC(=O)C1(Cl)CC(F)CS1 + methane (C) ⇌ CC1(Cl)CC(F)CS1 + N#COC=O: 10
- N#COC(=O)C1(Cl)CC(F)CS1 ⇌ N#COC(=O)C1=CC(F)CS1 + hydrogen chloride (Cl): 32
- N#COC(=O)C1(Cl)CC(F)CS1 + water (O) ⇌ N#CO + O=C(O)C1(Cl)CC(F)CS1: -30
- N#COC(=O)C1(Cl)CC(F)CS1 + chlorine (ClCl) ⇌ N#COC(=O)C1(Cl)CC(F)(Cl)CS1 + hydrogen chloride (Cl): -123
- N#COC(=O)C1(Cl)CC(F)CS1 + water (O) ⇌ N#COC(=O)C1(O)CC(F)CS1 + hydrogen chloride (Cl): -5
- N#COC(=O)C1(Cl)CC(F)CS1 + hydrogen peroxide (OO) ⇌ N#COC(=O)C1(Cl)CC(F)CS1=O + water (O): -200
- N#COC(=O)C1(Cl)CC(F)CS1 + water (O) ⇌ NC(=O)OC(=O)C1(Cl)CC(F)CS1: -170
- N#COC(=O)C1(Cl)CC(F)CS1 + chlorine (ClCl) ⇌ N#COC(=O)C1(Cl)CC(F)C(Cl)S1 + hydrogen chloride (Cl): -112
- N#COCC(N)c1nc(Cl)nc2cnccc12 + nitric acid (O[N+](=O)[O-]) ⇌ N#COCC(N)c1nc(Cl)nc2cnc([N+](=O)[O-])cc12 + water (O): -110
- N#COCC(N)c1nc(Cl)nc2cnccc12 + chlorine (ClCl) ⇌ N#COCC(N)c1nc(Cl)nc2c(Cl)nccc12 + hydrogen chloride (Cl): -123
- N#COCC(N)c1nc(Cl)nc2cnccc12 + chlorine (ClCl) ⇌ N#COC(Cl)C(N)c1nc(Cl)nc2cnccc12 + hydrogen chloride (Cl): -115
- N#COCC(N)c1nc(Cl)nc2cnccc12 + methane (C) ⇌ Cc1nc(Cl)nc2cnccc12 + N#COCCN: 10
- N#COCC(N)c1nc(Cl)nc2cnccc12 + water (O) ⇌ NC(=O)OCC(N)c1nc(Cl)nc2cnccc12: -182
- N#COCC(N)c1nc(Cl)nc2cnccc12 + methane (C) ⇌ CCOC#N + NCc1nc(Cl)nc2cnccc12: 13
- N#COCC(N)c1nc(Cl)nc2cnccc12 + chlorine (ClCl) ⇌ N#COCC(N)c1nc(Cl)nc2cnc(Cl)cc12 + hydrogen chloride (Cl): -120
- N#COCC(N)c1nc(Cl)nc2cnccc12 + chlorine (ClCl) ⇌ N#COCC(N)(Cl)c1nc(Cl)nc2cnccc12 + hydrogen chloride (Cl): -121
- N#COCC(Nc1cnc[nH]1)C1CC1CSc1ccccc1 + chlorine (ClCl) ⇌ N#COCC(Cl)(Nc1cnc[nH]1)C1CC1CSc1ccccc1 + hydrogen chloride (Cl): -123
- N#COCC(Nc1cnc[nH]1)C1CC1CSc1ccccc1 + methane (C) ⇌ CC(Nc1cnc[nH]1)C1CC1CSc1ccccc1 + COC#N: 40
- N#COCC(Nc1cnc[nH]1)C1CC1CSc1ccccc1 + chlorine (ClCl) ⇌ N#COCC(Nc1cnc[nH]1)C1CC1CSc1cccc(Cl)c1 + hydrogen chloride (Cl): -111
- N#COCC(Nc1cnc[nH]1)C1CC1CSc1ccccc1 + hydrogen ([H][H]) ⇌ CC(CCSc1ccccc1)C(COC#N)Nc1cnc[nH]1: -128
- N#COCC(Nc1cnc[nH]1)C1CC1CSc1ccccc1 + chlorine (ClCl) ⇌ N#COCC(Nc1cnc[nH]1)C1CC1CSc1ccccc1Cl + hydrogen chloride (Cl): -116
- N#COCC(Nc1cnc[nH]1)C1CC1CSc1ccccc1 + nitric acid (O[N+](=O)[O-]) ⇌ N#COCC(Nc1cnc[nH]1)C1CC1CSc1cccc([N+](=O)[O-])c1 + water (O): -107
- N#COCC(Nc1cnc[nH]1)C1CC1CSc1ccccc1 + hydrogen ([H][H]) ⇌ N#COCC(CCCCSc1ccccc1)Nc1cnc[nH]1: -134
- N#COCC(Nc1cnc[nH]1)C1CC1CSc1ccccc1 + chlorine (ClCl) ⇌ N#COCC(Nc1cnc[nH]1)C1C(Cl)C1CSc1ccccc1 + hydrogen chloride (Cl): -98
- N#COCC1CCCNC1 + chlorine (ClCl) ⇌ N#COCC1CNCCC1Cl + hydrogen chloride (Cl): -129
- N#COCC1CCCNC1 + chlorine (ClCl) ⇌ N#COCC1CCC(Cl)NC1 + hydrogen chloride (Cl): -151
- N#COCC1CCCNC1 + methane (C) ⇌ CC1CCCNC1 + COC#N: 29
- N#COCC1CCCNC1 + water (O) ⇌ NC(=O)OCC1CCCNC1: -168
- N#COCc1cn(C#N)c(CO)c1C(=O)c1ccccc1 + chlorine (ClCl) ⇌ N#COCc1cn(C#N)c(C(O)Cl)c1C(=O)c1ccccc1 + hydrogen chloride (Cl): -120
- N#COCc1cn(C#N)c(CO)c1C(=O)c1ccccc1 + hydroxylamine (NO) ⇌ N#COCc1cn(C#N)c(CO)c1C(=NO)c1ccccc1 + water (O): -44
- N#COCc1cn(C#N)c(CO)c1C(=O)c1ccccc1 + methane (C) ⇌ Cc1c(COC#N)cn(C#N)c1CO + benzaldehyde (O=Cc1ccccc1): 40
- N#COCc1cn(C#N)c(CO)c1C(=O)c1ccccc1 + water (O) ⇌ N#Cn1cc(COC(N)=O)c(C(=O)c2ccccc2)c1CO: -175
- N#COCc1cn(C#N)c(CO)c1C(=O)c1ccccc1 + hydrogen cyanide (C#N) ⇌ N#COCc1cn(C#N)c(CO)c1C(O)(C#N)c1ccccc1: -18
- N#COCc1cn(C#N)c(CO)c1C(=O)c1ccccc1 + methylamine (CN) ⇌ CN=C(c1ccccc1)c1c(COC#N)cn(C#N)c1CO + water (O): -17
- N#COCc1cn(C#N)c(CO)c1C(=O)c1ccccc1 ⇌ N#COCc1cn(C#N)c(C=O)c1C(=O)c1ccccc1 + hydrogen ([H][H]): 81
- N#COCc1cn(C#N)c(CO)c1C(=O)c1ccccc1 + water (O) ⇌ N#COCc1cn(C#N)c(CO)c1C(O)(O)c1ccccc1: -5